Electron affinities of radicals (calculated, isolated molecules, 298.15 K, ±0.02 eV)

| radical | anion | electron affinity (eV) |
| --- | --- | --- |
| CC(C)C=CCC[NH] | CC(C)C=CCC[NH-] | 0.844 |
| CC(C)CC=CC([O])=O | CC(C)CC=CC(=O)[O-] | 3.382 |
| CC(C)CC=C[CH]C#N | CC(C)CC=C[CH-]C#N | 1.643 |
| CC(C)CC=CC[NH] | CC(C)CC=CC[NH-] | 0.862 |